# Acidities (computed, gas phase, 298.15 K, ±2 kJ/mol)

## CC(=O)NCC(N)CCc1ccccc1

ion formed: atom, deprotonation enthalpy (kJ/mol)
CC(=O)[N-]CC(N)CCc1ccccc1: N, 1483
[CH2-]C(=O)NCC(N)CCc1ccccc1: C, 1552
CC(=O)NCC([NH-])CCc1ccccc1: N, 1564

## NC(=O)c1cccc2cc(N)[nH]c12

NC(=O)c1cccc2cc(N)[n-]c12: N, 1409
[NH-]C(=O)c1cccc2cc(N)[nH]c12: N, 1463
[NH-]c1cc2cccc(C(N)=O)c2[nH]1: N, 1475